Bond strengths, calculated (isolated molecules, 298.15 K, machine-learned potential, ±2 kJ/mol):

CC(C#N)CCC(C)(C)C:

bond,radicals formed,bond dissociation enthalpy (kJ/mol)
C-C,C[CH]C#N + [CH2]CC(C)(C)C,339.6
C-C,[CH3] + CC(C)(C)CC[CH]C#N,345.1
C-C,[CH2]CC(C)C#N + C[C](C)C,361.2
C-C,C[C](C)CCC(C)C#N + [CH3],362.6
C-H,C[C](C#N)CCC(C)(C)C + [H],377.5
C-C,[CH2]C(C)C#N + [CH2]C(C)(C)C,380.8
C-H,CC(C#N)C[CH]C(C)(C)C + [H],417.2
C-H,CC(C#N)[CH]CC(C)(C)C + [H],417.7
C-H,[CH2]C(C)(C)CCC(C)C#N + [H],426.7
C-H,[CH2]C(C#N)CCC(C)(C)C + [H],431.0
C-C,C[CH]CCC(C)(C)C + [C]#N,503.1

CC(C#N)CCC(F)(F)F:

bond,radicals formed,bond dissociation enthalpy (kJ/mol)
C-C,C[CH]C#N + [CH2]CC(F)(F)F,341.2
C-C,[CH3] + N#C[CH]CCC(F)(F)F,348.8
C-H,C[C](C#N)CCC(F)(F)F + [H],377.2
C-C,[CH2]C(C)C#N + [CH2]C(F)(F)F,393.2
C-H,CC(C#N)[CH]CC(F)(F)F + [H],422.0
C-C,[CH2]CC(C)C#N + F[C](F)F,422.5
C-H,CC(C#N)C[CH]C(F)(F)F + [H],428.9
C-H,[CH2]C(C#N)CCC(F)(F)F + [H],432.3
C-C,C[CH]CCC(F)(F)F + [C]#N,497.4
C-F,CC(C#N)CC[C](F)F + [F],534.9